Heats of reaction (calculated, gas phase, 298.15 K, ±0.5 to 1.3 kcal/mol):

reaction,type,ΔH (kcal/mol),Gibbs energy of reaction (kcal/mol),log10 K
CN(C)C1(C)CCC1 + [H][H] -> CCC(C)(C)N(C)C,opening of the four-membered ring with hydrogen,-30.7,-23.4,17.2
CN(C)C1(C)CCC1 + [H][H] -> CCCC(C)N(C)C,opening of the four-membered ring with hydrogen,-30.2,-23.3,17.1
CN(C)C1(C)CCC1 + ClCl -> CN(CCl)C1(C)CCC1 + Cl,chlorination of a saturated carbon,-34.4,-34.0,24.9
CN(C)C1(C)CCC1 + ClCl -> CN(C)C1(CCl)CCC1 + Cl,chlorination of a saturated carbon,-27.4,-26.9,19.7
CN(C)C1(Cn2ccnn2)CCCC(CO)C1 + ClCl -> CN(C)C1(Cn2ccnn2)CCC(Cl)C(CO)C1 + Cl,chlorination of a saturated carbon,-32.6,-31.3,22.9
CN(C)C1(Cn2ccnn2)CCCC(CO)C1 + ClCl -> CN(C)C1(Cn2cc(Cl)nn2)CCCC(CO)C1 + Cl,chlorination of the aromatic ring,-24.0,-22.8,16.7
CN(C)C1(Cn2ccnn2)CCCC(CO)C1 -> CN(C)C1(Cn2ccnn2)CCCC(C=O)C1 + [H][H],loss of hydrogen from the alcohol,17.0,9.4,-6.9
CN(C)C1(Cn2ccnn2)CCCC(CO)C1 + O[N+](=O)[O-] -> CN(C)C1(Cn2cc([N+](=O)[O-])nn2)CCCC(CO)C1 + O,nitration of the aromatic ring with nitric acid,-25.0,-23.4,17.1
CN(C)C1(F)C(NS(=O)(=O)c2ccc3ccccc3c2)C1(Cl)Br + ClCl -> CN(C)C1(F)C(NS(=O)(=O)c2cc3ccccc3cc2Cl)C1(Cl)Br + Cl,chlorination of the aromatic ring,-22.9,-22.3,16.4
CN(C)C1(F)C(NS(=O)(=O)c2ccc3ccccc3c2)C1(Cl)Br -> CN(C)C1(F)C(Br)=C1NS(=O)(=O)c1ccc2ccccc2c1 + Cl,loss of hydrogen chloride,27.7,15.3,-11.2
CN(C)C1(F)C(NS(=O)(=O)c2ccc3ccccc3c2)C1(Cl)Br + [H][H] -> CN(C)C(F)(CNS(=O)(=O)c1ccc2ccccc2c1)C(Cl)Br,opening of the three-membered ring with hydrogen,-33.7,-25.1,18.4
CN(C)C1(F)C(NS(=O)(=O)c2ccc3ccccc3c2)C1(Cl)Br + O[N+](=O)[O-] -> CN(C)C1(F)C(NS(=O)(=O)c2ccc3cc([N+](=O)[O-])ccc3c2)C1(Cl)Br + O,nitration of the aromatic ring with nitric acid,-25.8,-24.6,18.1
CN(C)C1(F)CCC1 + ClCl -> CN(CCl)C1(F)CCC1 + Cl,chlorination of a saturated carbon,-31.2,-30.8,22.6
CN(C)C1(F)CCC1 + ClCl -> CN(C)C1(F)CC(Cl)C1 + Cl,chlorination of a saturated carbon,-31.0,-30.5,22.4
CN(C)C1(F)CCC1 + [H][H] -> CCC(C)(F)N(C)C,opening of the four-membered ring with hydrogen,-32.8,-25.2,18.5
CN(C)C1(F)CCC1 + [H][H] -> CCCC(F)N(C)C,opening of the four-membered ring with hydrogen,-30.4,-23.4,17.2